Reaction enthalpies from bond strengths (computed, isolated molecules, 298.15 K, bond dissociation enthalpies in kJ/mol, from a machine-learned potential, ±2 kJ/mol):

Nc1cccc(C=CCC2CC2)c1 + S (hydrogen sulfide) → Sc1cccc(C=CCC2CC2)c1 + N (ammonia); broken C-N in Nc1cccc(C=CCC2CC2)c1 434, S-H in S (hydrogen sulfide) 380; formed C-S in Sc1cccc(C=CCC2CC2)c1 366, N-H in N (ammonia) 449; ΔH 814 - 815 = -1 kJ/mol

Nc1cccc(C=CCCc2ccccc2)c1 + C (methane) → CC=CCCc1ccccc1 + Nc1ccccc1 (aniline); broken C-C in Nc1cccc(C=CCCc2ccccc2)c1 489, C-H in C (methane) 438; formed C-C in CC=CCCc1ccccc1 425, C-H in Nc1ccccc1 (aniline) 470; ΔH 927 - 895 = 32 kJ/mol

Nc1cccc(C=CCS)c1 + CCl (chloromethane) → CC=Cc1cccc(N)c1 + SCCl; broken C-C in Nc1cccc(C=CCS)c1 399, C-Cl in CCl (chloromethane) 350; formed C-C in CC=Cc1cccc(N)c1 424, C-Cl in SCCl 318; ΔH 749 - 742 = 7 kJ/mol

O=C(O)CC=Cc1cccc(Cl)c1 + OO (hydrogen peroxide) → Oc1cccc(Cl)c1 + O=C(O)CC=CO; broken C-C in O=C(O)CC=Cc1cccc(Cl)c1 489, O-O in OO (hydrogen peroxide) 210; formed C-O in Oc1cccc(Cl)c1 466, C-O in O=C(O)CC=CO 469; ΔH 699 - 935 = -236 kJ/mol